Conformers (computed, isolated molecules, atoms numbered as in the SMILES, hydrogens last, ±0.4 kJ/mol):

CO[C@@](O)(CP(C)C)C1CCC1

conformer: shape, ΔE (kJ/mol)
1: C1-O2-C3-O4 62°; O2-C3-O4-H16 68°; O2-C3-C5-P6 -60°; C3-C5-P6-C7 -164°; O2-C3-C9-C10 82°, 0.00
2: C1-O2-C3-O4 60°; O2-C3-O4-H16 68°; O2-C3-C5-P6 -59°; C3-C5-P6-C7 -165°; O2-C3-C9-C10 -164°, 3.78
3: C1-O2-C3-O4 -63°; O2-C3-O4-H16 -64°; O2-C3-C5-P6 177°; C3-C5-P6-C7 -172°; O2-C3-C9-C10 -58°, 7.40
4: C1-O2-C3-O4 -52°; O2-C3-O4-H16 -62°; O2-C3-C5-P6 64°; C3-C5-P6-C7 175°; O2-C3-C9-C10 179°, 10.18
5: C1-O2-C3-O4 -61°; O2-C3-O4-H16 -68°; O2-C3-C5-P6 175°; C3-C5-P6-C7 166°; O2-C3-C9-C10 55°, 13.81

CC#C/C=C/C=C/C(C)(C)C

1: C4-C5-C6-C7 179°; C6-C7-C8-C9 -121°, 0.00
2: C4-C5-C6-C7 33°; C6-C7-C8-C9 0°, 13.42

CC#C/C=C/C=C\C(C)(C)C

1: C4-C5-C6-C7 180°; C6-C7-C8-C9 62°, 0.00
2: C4-C5-C6-C7 -180°; C6-C7-C8-C9 0°, 1.61
3: C4-C5-C6-C7 -54°; C6-C7-C8-C9 98°, 20.26
4: C4-C5-C6-C7 55°; C6-C7-C8-C9 141°, 20.31